Computed proton affinities (isolated molecules, 298.15 K, ±0.5 kcal/mol)

CSCNCBr:

ion formed: atom | proton affinity (kcal/mol)
- CSC[NH2+]CBr: N | 208.0
- C[SH+]CNCBr: S | 196.6

CSCNCC(C)=O:

- CSC[NH2+]CC(C)=O: N | 223.3

CSCNCC(C)C:

- CSC[NH2+]CC(C)C: N | 225.5

CSCNCC(F)(F)F:

- CSC[NH2+]CC(F)(F)F: N | 210.4
- C[SH+]CNCC(F)(F)F: S | 198.4

CSCNCC(N)=O:

- CSC[NH2+]CC(N)=O: N | 224.9
- CSCNCC(N)=[OH+]: O | 217.1
- C[SH+]CNCC(N)=O: S | 210.7

CSCNCC1CC1:

- CSC[NH2+]CC1CC1: N | 226.2